Reaction thermochemistry, computed (gas phase, 298.15 K, ±3 kJ/mol):

reaction,reaction enthalpy (kJ/mol),ΔG (kJ/mol)
CN(C)C1CCN(C(F)(F)F)CC1 + ClCl = CN(C)C1CCN(C(F)(F)F)CC1Cl + Cl,-122,-120
CN(C)C1CCN(C(N)=O)CC1 + ClCl = CN(C)C1CCN(C(N)=O)C(Cl)C1 + Cl,-145,-142
CN(C)C1CCN(C(N)=O)CC1 + O = CN(C)C1CCN(C(=O)O)CC1 + N,-7,-8
CN(C)C1CCN(C2CC2)CC1 + [H][H] = CCCN1CCC(N(C)C)CC1,-144,-111
CN(C)C1CCN(CN)CC1 + ClCl = CN(C)C1CCN(C(N)Cl)CC1 + Cl,-157,-155
CN(C)C1CCN(CN)CC1 + ClCl = CN(CCl)C1CCN(CN)CC1 + Cl,-142,-141
CN(C)C1CCN(Cl)CC1 + ClCl = CN(C)C1CCN(Cl)CC1Cl + Cl,-119,-116
CN(C)C1CCN(Cl)CC1 + ClCl = CN(C)C1CCN(Cl)C(Cl)C1 + Cl,-136,-133
CN(C)C1CCN(N(C)C)CC1 + ClCl = CN(C)C1CCN(N(C)C)CC1Cl + Cl,-106,-104
CN(C)C1CCN(N(C)C)CC1 + ClCl = CN(C)C1CCN(N(C)C)C(Cl)C1 + Cl,-151,-148